# Interaction energies (calculated, gas phase, molecules kept rigid in the shapes that they have in contact, zero with the same shapes far apart, from a machine-learned potential, ±0.4 kJ/mol)

## CC(=O)O and S=C=S, C···S

distance (Å): energy (kJ/mol)
3.24: -4
3.44: -9
3.64: -10
3.84: -9
4.04: -8
4.34: -6
4.64: -4
5.14: -2
5.64: -1
6.64: 0
7.64: 0
9.64: 0

## FBCCF and CBr, B···Br

2.73: -10
2.93: -17
3.13: -19
3.33: -18
3.53: -16
3.83: -12
4.13: -9
4.63: -6
5.13: -4
6.13: -2
7.13: -1
9.13: 0

## NC#CCCl and F, N···H

1.40: -6
1.60: -29
1.80: -34
2.00: -32
2.20: -27
2.50: -20
2.80: -14
3.30: -8
3.80: -5
4.80: -2
5.80: -1
7.80: 0

## C=CCC1CC1 and C1CO1, C···O

2.82: -8
3.02: -13
3.22: -14
3.42: -14
3.62: -12
3.92: -10
4.22: -7
4.72: -4
5.22: -3
6.22: -1
7.22: -1
9.22: 0

## C#C/C=C/C#N and CN, C···N

2.88: -17
3.08: -24
3.28: -26
3.48: -25
3.68: -23
3.98: -18
4.28: -14
4.78: -9
5.28: -6
6.28: -2
7.28: -1
9.28: 0

## [Br-] and N#N, Br···N

3.39: -5
3.59: -7
3.79: -8
3.99: -8
4.19: -7
4.49: -6
4.79: -5
5.29: -3
5.79: -2
6.79: -1
7.79: -1
9.79: 0